# Electron affinities of radicals (calculated, gas phase, 298.15 K, ±0.5 kcal/mol)

radical,anion,electron affinity (kcal/mol)
C=CC=CC(=O)[CH]O,C=CC=CC(=O)[CH-]O,42.5
C=CC=CC(=O)C[O],C=CC=CC(=O)C[O-],55.9
C=C[CH]S(=O)(=O)NC,C=C[CH-]S(=O)(=O)NC,46.0
C=CCS(=O)(=O)[N]C,C=CCS(=O)(=O)[N-]C,67.1
CCC(=O)[N]CS,CCC(=O)[N-]CS,69.6
CCC(=O)NC[S],CCC(=O)NC[S-],58.1